**Acidities (computed, isolated molecules, 298.15 K, machine-learned potential, ±0.6 kcal/mol)**

**O=C(Cc1ccco1)OP(=O)(O)O**

{"ion_formed": "O=C(Cc1ccco1)OP(=O)([O-])O", "atom": "O", "deprotonation_enthalpy_kcal_per_mol": 318.1}
{"ion_formed": "O=C([CH-]c1ccco1)OP(=O)(O)O", "atom": "C", "deprotonation_enthalpy_kcal_per_mol": 326.3}

**CC(=O)Oc1cc(C2CC2)oc1C(C)(C)C**

{"ion_formed": "[CH2-]C(=O)Oc1cc(C2CC2)oc1C(C)(C)C", "atom": "C", "deprotonation_enthalpy_kcal_per_mol": 363.9}